Geometry and vibrations (computed, isolated molecules, Å, at the energy minimum)

**C[C@H](CO)/C(=N/O)[C@]1([N+](=O)[O-])COc2c(N)nc(C(F)(F)F)nc21, C11H12F3N5O5**

Vibrational wavenumbers, cm⁻¹: 18, 34, 44, 58, 65, 84, 99, 106, 125, 137, 162, 179, 196, 217, 230, 244, 253, 272, 279, 284, 304, 315, 332, 351, 365, 379, 382, 413, 421, 439, 448, 506, 522, 543, 549, 557, 593, 606, 650, 681, 703, 717, 732, 753, 766, 797, 821, 866, 889, 898, 928, 967, 981, 1002, 1044, 1064, 1075, 1084, 1088, 1121, 1139, 1152, 1208, 1223, 1228, 1231, 1255, 1271, 1286, 1319, 1332, 1367, 1374, 1398, 1401, 1402, 1413, 1434, 1449, 1475, 1485, 1501, 1507, 1512, 1533, 1624, 1626, 1631, 1681, 1687, 3048, 3053, 3065, 3105, 3126, 3129, 3139, 3200, 3608, 3742, 3834, 3842
Zero-point energy: 675 kJ/mol
Entropy at 298.15 K (vibrations below 60 cm^-1 counted as 60): 651.3 J/(mol K)
Rotational constants (GHz): 0.329, 0.208, 0.159

36
C[C@H](CO)/C(=N/O)[C@]1([N+](=O)[O-])COc2c(N)nc(C(F)(F)F)nc21
C 1.917 1.933 -2.185
C 0.788 1.335 -1.358
C -0.577 1.827 -1.868
O -0.902 1.217 -3.102
C 0.915 1.621 0.113
N 1.531 2.681 0.473
O 1.528 2.827 1.868
C 0.329 0.677 1.150
N -0.811 1.392 1.902
O -1.429 2.239 1.293
O -1.047 1.001 3.031
C 1.373 0.151 2.162
O 1.160 -1.276 2.329
C 0.250 -1.633 1.408
C -0.218 -2.942 1.188
N 0.247 -3.989 1.896
N -1.124 -3.132 0.234
C -1.539 -2.063 -0.450
C -2.572 -2.371 -1.519
F -3.742 -2.697 -0.969
F -2.184 -3.391 -2.281
F -2.778 -1.323 -2.318
N -1.187 -0.799 -0.306
C -0.266 -0.621 0.653
H 2.884 1.525 -1.894
H 1.954 3.013 -2.063
H 1.739 1.704 -3.234
H 0.795 0.251 -1.484
H -0.512 2.902 -2.042
H -1.357 1.649 -1.132
H -1.353 0.394 -2.899
H 1.963 3.674 1.991
H 2.378 0.292 1.772
H 1.267 0.622 3.130
H -0.222 -4.870 1.795
H 0.799 -3.819 2.716

**C[C@H](CO)/C(=N\O)[C@]1([N+](=O)[O-])COc2c(N)nc(C(F)(F)F)nc21, C11H12F3N5O5**

Vibrational wavenumbers, cm⁻¹: 16, 19, 32, 41, 52, 75, 87, 108, 126, 146, 155, 176, 198, 207, 219, 229, 242, 262, 283, 286, 293, 298, 312, 321, 328, 354, 381, 415, 423, 432, 434, 493, 514, 542, 547, 557, 609, 616, 648, 653, 705, 727, 750, 767, 790, 816, 819, 854, 870, 906, 928, 958, 998, 1007, 1051, 1066, 1068, 1084, 1096, 1121, 1140, 1145, 1198, 1219, 1234, 1243, 1248, 1269, 1292, 1327, 1338, 1363, 1369, 1392, 1398, 1403, 1418, 1440, 1455, 1475, 1509, 1510, 1512, 1522, 1528, 1612, 1629, 1631, 1684, 1704, 3031, 3052, 3059, 3112, 3141, 3144, 3151, 3178, 3606, 3740, 3835, 3842
Zero-point energy: 674 kJ/mol
Entropy at 298.15 K (vibrations below 60 cm^-1 counted as 60): 659.0 J/(mol K)
Rotational constants (GHz): 0.325, 0.188, 0.148

36
C[C@H](CO)/C(=N\O)[C@]1([N+](=O)[O-])COc2c(N)nc(C(F)(F)F)nc21
C 1.721 -1.837 -1.105
C 0.998 -0.655 -1.753
C 1.407 -0.486 -3.224
O 0.927 -1.569 -4.004
C 1.164 0.623 -0.967
N 2.236 1.291 -0.774
O 3.343 0.714 -1.389
C -0.056 1.212 -0.300
N -1.123 1.400 -1.395
O -0.726 1.865 -2.451
O -2.276 1.123 -1.128
C 0.128 2.579 0.390
O -0.729 2.582 1.560
C -1.008 1.283 1.808
C -1.650 0.776 2.950
N -2.033 1.571 3.971
N -1.851 -0.537 3.020
C -1.438 -1.289 1.997
C -1.695 -2.774 2.180
F -1.080 -3.226 3.277
F -2.999 -3.017 2.323
F -1.257 -3.482 1.148
N -0.850 -0.912 0.876
C -0.653 0.410 0.823
H 1.304 -2.053 -0.125
H 2.785 -1.633 -1.011
H 1.587 -2.711 -1.739
H -0.071 -0.887 -1.748
H 2.489 -0.506 -3.314
H 1.045 0.468 -3.611
H -0.020 -1.465 -4.110
H 4.049 1.321 -1.157
H 1.158 2.681 0.715
H -0.154 3.412 -0.246
H -2.054 2.564 3.834
H -2.619 1.167 4.678

**C[C@H](CO)/C(=N\O)[C@@]1([N+](=O)[O-])COc2c(N)nc(C(F)(F)F)nc21, C11H12F3N5O5**

Vibrational wavenumbers, cm⁻¹: 14, 16, 35, 46, 63, 75, 91, 119, 129, 138, 159, 175, 198, 213, 220, 226, 242, 253, 260, 268, 291, 309, 316, 339, 349, 369, 384, 412, 420, 436, 450, 471, 513, 545, 548, 556, 604, 628, 652, 681, 700, 711, 730, 750, 762, 795, 818, 870, 872, 918, 944, 971, 987, 1020, 1038, 1065, 1069, 1105, 1114, 1123, 1139, 1154, 1196, 1217, 1238, 1245, 1262, 1271, 1282, 1289, 1328, 1332, 1367, 1388, 1399, 1412, 1442, 1447, 1454, 1473, 1503, 1505, 1519, 1527, 1531, 1623, 1626, 1629, 1682, 1712, 3027, 3043, 3051, 3106, 3112, 3130, 3151, 3194, 3609, 3743, 3834, 3861
Zero-point energy: 674 kJ/mol
Entropy at 298.15 K (vibrations below 60 cm^-1 counted as 60): 657.1 J/(mol K)
Rotational constants (GHz): 0.334, 0.181, 0.160

36
C[C@H](CO)/C(=N\O)[C@@]1([N+](=O)[O-])COc2c(N)nc(C(F)(F)F)nc21
C -2.730 -0.085 -0.182
C -1.529 -0.826 -0.774
C -1.955 -1.765 -1.891
O -0.775 -2.327 -2.461
C -0.727 -1.525 0.300
N -1.089 -2.490 1.051
O -2.384 -2.933 0.789
C 0.682 -1.036 0.554
N 1.140 -1.556 1.928
O 0.741 -0.936 2.893
O 1.857 -2.540 1.956
C 1.684 -1.450 -0.534
O 2.642 -0.361 -0.662
C 2.021 0.720 -0.141
C 2.457 2.052 -0.238
N 3.590 2.389 -0.888
N 1.695 2.998 0.302
C 0.562 2.621 0.903
C -0.259 3.776 1.446
F 0.425 4.451 2.373
F -0.564 4.637 0.469
F -1.394 3.366 1.993
N 0.079 1.404 1.074
C 0.865 0.462 0.539
H -3.445 -0.784 0.244
H -2.402 0.600 0.596
H -3.225 0.491 -0.963
H -0.868 -0.086 -1.231
H -2.609 -2.545 -1.506
H -2.498 -1.180 -2.637
H -1.030 -3.016 -3.076
H -2.502 -3.610 1.459
H 2.218 -2.351 -0.262
H 1.170 -1.567 -1.485
H 3.916 3.333 -0.799
H 4.241 1.670 -1.141

**C[C@H](CO)/C(=N/O)[C@H]1CCCSC1, C9H17NO2S**

Vibrational wavenumbers, cm⁻¹: 51, 57, 76, 108, 135, 172, 189, 214, 220, 225, 267, 277, 314, 346, 353, 366, 395, 421, 423, 472, 516, 669, 673, 694, 781, 801, 841, 870, 888, 898, 917, 952, 960, 989, 1028, 1064, 1073, 1085, 1105, 1120, 1122, 1139, 1206, 1221, 1237, 1257, 1275, 1303, 1306, 1323, 1348, 1366, 1368, 1382, 1388, 1397, 1410, 1420, 1431, 1469, 1474, 1485, 1502, 1503, 1512, 1516, 1697, 3020, 3028, 3037, 3038, 3042, 3044, 3045, 3067, 3074, 3092, 3105, 3108, 3114, 3129, 3137, 3842, 3844
Zero-point energy: 681 kJ/mol
Entropy at 298.15 K (vibrations below 60 cm^-1 counted as 60): 498.0 J/(mol K)
Rotational constants (GHz): 1.006, 0.414, 0.383

30
C[C@H](CO)/C(=N/O)[C@H]1CCCSC1
C -0.709 1.756 -2.087
C -1.460 0.574 -1.480
C -2.413 1.022 -0.372
O -3.375 1.955 -0.833
C -0.519 -0.484 -0.960
N -0.661 -1.630 -1.513
O 0.233 -2.598 -1.009
C 0.469 -0.115 0.125
C 0.215 -0.886 1.428
C 1.104 -0.400 2.569
C 2.584 -0.555 2.254
S 3.088 0.434 0.829
C 1.915 -0.253 -0.360
H -0.094 1.433 -2.926
H -1.417 2.502 -2.441
H -0.062 2.237 -1.352
H -2.058 0.094 -2.259
H -2.899 0.147 0.069
H -1.865 1.535 0.418
H -3.959 1.502 -1.444
H -0.001 -3.368 -1.530
H 0.318 0.945 0.344
H -0.833 -0.770 1.710
H 0.383 -1.948 1.255
H 0.870 -0.972 3.470
H 0.895 0.650 2.785
H 2.828 -1.602 2.060
H 3.201 -0.215 3.084
H 2.158 -1.296 -0.552
H 2.064 0.308 -1.282